**Enthalpies of isomers (calculated, isolated molecules, 298.15 K)**

C21H31N3 (±0.015 eV):

{"isomer": "CC(C)(C)[C@@H]1C[C@H]2CCC[C@@]2(CCCc2ccc3[nH]nnc3c2)C1", "delta_h_relative_to_the_lowest_isomer_listed_ev": 0.034}
{"isomer": "CC(C)(C)[C@@H]1C[C@H]2CCC[C@]2(CCCc2ccc3[nH]nnc3c2)C1", "delta_h_relative_to_the_lowest_isomer_listed_ev": 0.363}
{"isomer": "CC(C)(C)[C@@H]1C[C@@H]2CCC[C@@]2(CCCc2ccc3[nH]nnc3c2)C1", "delta_h_relative_to_the_lowest_isomer_listed_ev": 0.411}
{"isomer": "CC(C)(C)[C@@H]1C[C@@H]2CCC[C@]2(CCCc2ccc3[nH]nnc3c2)C1", "delta_h_relative_to_the_lowest_isomer_listed_ev": 0.000}

C15H25N5OS (±0.04 eV):

{"isomer": "N#C[C@@H]1[C@@H](NCNC(=O)[C@H]2CCCN2)N[C@@H]2SCCCC[C@H]12", "delta_h_relative_to_the_lowest_isomer_listed_ev": 0.000}
{"isomer": "CSC[C@@H](C)N(C(=O)N[C@H]1C[C@@H](C)[C@H]2CC[C@H]21)c1cn[nH]n1", "delta_h_relative_to_the_lowest_isomer_listed_ev": 0.709}

C16H18N2OS2 (±0.013 eV):

{"isomer": "O=C(N[C@@H]1C[C@@H]2CCCS[C@@H]2C1)c1nsc2ccccc12", "delta_h_relative_to_the_lowest_isomer_listed_ev": 0.000}
{"isomer": "O=C(N[C@@H]1C[C@H]2CCCS[C@@H]2C1)c1nsc2ccccc12", "delta_h_relative_to_the_lowest_isomer_listed_ev": 0.015}
{"isomer": "O=C(N[C@@H]1C[C@H]2CCCS[C@H]2C1)c1nsc2ccccc12", "delta_h_relative_to_the_lowest_isomer_listed_ev": 0.023}
{"isomer": "O=C(N[C@@H]1C[C@@H]2CCCS[C@H]2C1)c1nsc2ccccc12", "delta_h_relative_to_the_lowest_isomer_listed_ev": 0.021}

C16H18N2O (±0.013 eV):

{"isomer": "C(/C=C/[C@@H]1CCCCN1)=C\\c1cccc2ncoc12", "delta_h_relative_to_the_lowest_isomer_listed_ev": 0.000}
{"isomer": "C(=C/c1cccc2ncoc12)/C=C/[C@@H]1CCCCN1", "delta_h_relative_to_the_lowest_isomer_listed_ev": 0.131}
{"isomer": "C(/C=C\\[C@@H]1CCCCN1)=C/c1cccc2ncoc12", "delta_h_relative_to_the_lowest_isomer_listed_ev": 0.189}